## Bond strengths (computed, gas phase, 298.15 K, ±0.5 kcal/mol)

### COC(=O)c1cc(O)n[nH]1

bond: radicals formed; bond dissociation enthalpy (kcal/mol)
C-O: methyl radical ([CH3]) + [O]C(=O)c1cc(O)n[nH]1; 90.6
C-O: methoxy radical (C[O]) + O=[C]c1cc(O)n[nH]1; 102.0
C-C: CO[C]=O + Oc1c[c][nH]n1; 114.8
C-O: COC(=O)c1c[c]n[nH]1 + hydroxyl radical ([OH]); 117.8
C-H: [CH2]OC(=O)c1cc(O)n[nH]1 + hydrogen atom ([H]); 99.5
C-H: COC(=O)c1[c]c(O)n[nH]1 + hydrogen atom ([H]); 122.6
O-H: COC(=O)c1cc([O])n[nH]1 + hydrogen atom ([H]); 88.9
N-H: COC(=O)C1=CC(O)=N[N]1 + hydrogen atom ([H]); 102.2

### COC(=O)c1cc(S(C)(=O)=O)n[nH]1

C-O: methyl radical ([CH3]) + CS(=O)(=O)c1cc(C([O])=O)[nH]n1; 92.0
C-O: methoxy radical (C[O]) + CS(=O)(=O)c1cc([C]=O)[nH]n1; 103.0
C-C: CO[C]=O + CS(=O)(=O)c1c[c][nH]n1; 115.1
C-S: COC(=O)c1c[c]n[nH]1 + C[S](=O)=O; 84.7
C-S: COC(=O)c1cc([S](=O)=O)n[nH]1 + methyl radical ([CH3]); 73.5
C-H: [CH2]OC(=O)c1cc(S(C)(=O)=O)n[nH]1 + hydrogen atom ([H]); 99.9
C-H: COC(=O)c1[c]c(S(C)(=O)=O)n[nH]1 + hydrogen atom ([H]); 123.7
C-H: [CH2]S(=O)(=O)c1cc(C(=O)OC)[nH]n1 + hydrogen atom ([H]); 104.9
N-H: COC(=O)C1=CC(S(C)(=O)=O)=N[N]1 + hydrogen atom ([H]); 115.3